Isomers (calculated, isolated molecules, 298.15 K)

C19H35NO3 (±1 kcal/mol):

isomer: relative enthalpy (kcal/mol)
- N[C@@H]1C[C@@H](CC[C@]23CCC[C@H]2COCC3)CC[C@@H]1COCCO: 9.5
- COCC(C)(C)[C@@H]1CC[C@@H]2[C@@H](C(=O)OC)[C@H](C(C)C)C[C@@H]2NC1: 0.0

C12H21N3O2S (±0.3 kcal/mol):

- O=C(N[C@@H]1CCOC1)N[C@@H]1NCC[C@@H]2SCC[C@@H]12: 0.0
- O=C(N[C@@H]1CCOC1)N[C@@H]1NCC[C@@H]2SCC[C@H]12: 0.3
- O=C(N[C@@H]1CCOC1)N[C@@H]1NCC[C@H]2SCC[C@H]12: 1.3
- O=C(N[C@@H]1CCOC1)N[C@@H]1NCC[C@H]2SCC[C@@H]12: 1.1

C2H6OS2 (±0.2 kcal/mol):

- SCOCS: 7.3
- CS[C@@H](O)S: 0.0
- C[S@@](=O)CS: 11.4

C7H9ClO2 (±0.2 kcal/mol):

- O=C(/C=C(/O)Cl)CC1CC1: 12.0
- O=C(/C=C(\O)Cl)CC1CC1: 0.0